Calculated proton affinities of CCC=COC (gas phase, 298.15 K, machine-learned potential, ±0.4 kcal/mol):

{"ion_formed": "CCC=C[OH+]C", "atom": "O", "proton_affinity_kcal_per_mol": 187.9}